Distorted molecules, computed positions (Å) and forces (eV/Å, ±0.009). Atoms in the order of the SMILES, hydrogens last

C=C(C)[C@@H](O)/C=C\C1CC1:

Energy above the relaxed shape: 10.789 eV

24
positions, forces
C 2.209 -2.490 0.394 8.545 -11.965 4.293
C 1.655 -1.533 0.100 -12.503 14.884 -6.138
C 2.144 -0.344 -0.834 2.595 1.810 12.462
C -0.177 -1.581 0.151 6.491 9.490 3.245
O -0.528 -2.653 0.648 -4.373 -7.708 3.175
C -0.485 -0.242 1.154 9.270 -18.986 5.125
C -0.942 0.759 0.808 -6.580 15.028 -1.969
C -1.278 1.345 -0.478 -4.574 8.539 13.771
C -1.097 2.794 -0.670 -1.043 -1.236 -6.741
C -2.511 2.204 -0.582 -0.635 -0.228 -2.133
H 1.865 -3.296 0.895 -1.851 -2.457 1.442
H 3.230 -2.565 0.332 2.753 -0.128 -0.568
H 1.857 0.688 -0.125 0.544 -2.663 -2.767
H 1.673 -0.531 -1.623 -3.106 -0.549 -7.159
H 3.200 -0.512 -0.624 0.241 0.585 -1.531
H -0.219 -1.155 -0.758 -1.755 -0.017 -4.060
H -1.427 -2.761 1.130 2.252 0.948 -1.506
H 0.100 -0.669 2.217 -2.453 1.862 -2.492
H -1.195 1.472 1.621 0.370 0.109 -0.280
H -1.077 0.901 -1.156 4.061 -9.912 -14.859
H -0.961 3.288 0.173 1.570 2.862 3.060
H -0.744 3.107 -1.825 -0.707 -0.453 3.780
H -2.950 2.488 0.393 -0.384 -0.497 -1.074
H -3.137 2.042 -1.599 1.274 0.684 2.921

CC(=O)N[C@@H]1[C@@H]2[C@H](OC(C)=O)[C@H]12:

Energy above the relaxed shape: 1.633 eV

23
positions, forces
C 1.603 -2.820 -1.070 0.476 3.596 0.290
C 1.196 -2.291 0.254 -0.260 -0.566 6.956
O 1.295 -3.028 1.364 -0.370 2.725 -4.887
N 0.730 -0.964 0.421 1.052 -3.861 1.971
C 0.359 -0.401 1.785 0.618 -1.367 -4.118
C -0.880 0.390 1.861 -2.209 -2.047 3.574
C -0.603 1.529 1.105 2.062 2.942 1.280
O -0.343 1.440 -0.247 -1.037 0.493 -2.424
C -1.417 1.809 -1.028 -2.595 1.275 1.867
C -1.194 1.673 -2.471 -1.166 -0.800 -0.409
O -2.493 2.226 -0.557 2.818 -1.127 -0.735
C 0.543 0.993 2.000 -0.074 2.929 1.429
H 1.043 -3.638 -1.278 -1.518 -2.480 -0.774
H 2.644 -3.011 -1.122 0.933 -0.484 0.359
H 1.441 -2.015 -1.782 -0.262 -0.170 -0.475
H 0.668 -0.415 -0.364 -0.236 1.588 -1.758
H 0.672 -1.112 2.487 -0.044 -0.842 1.083
H -1.663 0.261 2.654 0.924 0.237 -0.973
H -0.975 2.553 1.413 0.138 -1.540 -0.447
H -0.277 2.070 -2.761 1.652 0.741 -0.422
H -2.000 2.155 -3.039 0.253 -0.322 0.384
H -1.151 0.606 -2.692 -0.134 -0.032 -0.179
H 1.022 1.518 2.901 -1.022 -0.885 -1.594

C#CC/C=N\OC(C)=O:

Energy above the relaxed shape: 5.327 eV

16
positions, forces
C 1.609 2.420 2.888 5.167 17.426 17.565
C 1.373 1.675 2.172 -3.555 -15.165 -13.802
C 1.187 0.599 1.271 -3.680 8.297 -3.436
C -0.187 0.927 0.549 -1.419 -0.488 -0.370
N -0.647 0.053 -0.354 -6.251 11.541 3.912
O 0.040 -0.897 -0.565 6.309 -8.963 -2.634
C -0.379 -1.652 -1.649 5.629 -6.878 -0.531
C -1.496 -1.340 -2.424 -4.790 -0.368 2.095
O 0.263 -2.756 -1.955 -2.081 5.299 2.403
H 1.828 3.121 3.764 -0.485 -1.426 -2.205
H 1.871 0.561 0.532 2.557 -0.182 -2.261
H 1.050 -0.226 1.657 -0.893 -8.144 4.123
H -0.892 1.886 0.929 2.043 -3.007 -1.495
H -2.393 -1.411 -1.551 1.879 0.808 -2.425
H -1.680 -2.245 -3.013 0.145 0.954 -0.494
H -1.433 -0.360 -2.851 -0.573 0.294 -0.442